Dissociation curves, calculated (isolated molecules, molecules kept rigid in the shapes that they have in contact, zero with the same shapes far apart, ±0.1 kcal/mol)

N/C=C/C[SiH3] and furan (c1ccoc1), N···C

| distance (Å) | interaction energy (kcal/mol) |
| --- | --- |
| 3.03 | -2.2 |
| 3.23 | -3.7 |
| 3.43 | -4.0 |
| 3.63 | -3.8 |
| 3.83 | -3.4 |
| 4.13 | -2.7 |
| 4.43 | -2.1 |
| 4.93 | -1.4 |
| 5.43 | -0.9 |
| 6.43 | -0.4 |
| 7.43 | -0.2 |
| 9.43 | 0.0 |

C=CC(=C)CC and benzonitrile (N#Cc1ccccc1), C···C

| distance (Å) | interaction energy (kcal/mol) |
| --- | --- |
| 3.04 | -2.1 |
| 3.24 | -4.0 |
| 3.44 | -4.4 |
| 3.64 | -4.2 |
| 3.84 | -3.7 |
| 4.14 | -2.9 |
| 4.44 | -2.1 |
| 4.94 | -1.3 |
| 5.44 | -0.8 |
| 6.44 | -0.3 |
| 7.44 | -0.2 |
| 9.44 | 0.0 |

[C-]#[N+]CCCl and hydrogen fluoride (F), C···H

| distance (Å) | interaction energy (kcal/mol) |
| --- | --- |
| 1.51 | -3.2 |
| 1.71 | -7.8 |
| 1.91 | -8.9 |
| 2.11 | -8.3 |
| 2.31 | -7.2 |
| 2.61 | -5.6 |
| 2.91 | -4.2 |
| 3.41 | -2.7 |
| 3.91 | -1.8 |
| 4.91 | -0.9 |
| 5.91 | -0.5 |
| 7.91 | -0.2 |

NC(=O)/C=N/O and hydrogen bromide (Br), O···Br

| distance (Å) | interaction energy (kcal/mol) |
| --- | --- |
| 2.76 | -3.5 |
| 2.96 | -7.6 |
| 3.16 | -8.5 |
| 3.36 | -8.0 |
| 3.56 | -6.9 |
| 3.86 | -5.2 |
| 4.16 | -3.7 |
| 4.66 | -2.0 |
| 5.16 | -1.1 |
| 6.16 | -0.4 |
| 7.16 | -0.2 |
| 9.16 | 0.0 |